Vibrations (calculated, isolated molecules, harmonic)

**NS(=O)(=O)c1ccnnn1, C3H4N4O2S**

Vibrational wavenumbers, cm⁻¹: 40, 113, 163, 260, 294, 309, 325, 376, 450, 507, 556, 569, 644, 678, 768, 802, 869, 907, 952, 1007, 1013, 1092, 1096, 1143, 1189, 1228, 1306, 1417, 1436, 1572, 1588, 1599, 3206, 3228, 3535, 3652
Zero-point energy: 57.0 kcal/mol
Entropy at 298.15 K (vibrations below 60 cm^-1 counted as 60): 386.1 J/(mol K)
Rotational constants (GHz): 2.766, 0.865, 0.760

**NS(=O)(=O)c1ccno1, C3H4N2O3S**

Vibrational wavenumbers, cm⁻¹: 50, 126, 158, 301, 323, 340, 412, 471, 511, 534, 634, 649, 679, 831, 896, 913, 915, 931, 985, 1036, 1081, 1173, 1222, 1238, 1357, 1450, 1487, 1590, 1608, 3258, 3297, 3546, 3670
Zero-point energy: 53.9 kcal/mol
Entropy at 298.15 K (vibrations below 60 cm^-1 counted as 60): 372.0 J/(mol K)
Rotational constants (GHz): 3.279, 1.083, 0.974

**NS(=O)(=O)c1ccoc1, C4H5NO3S**

Vibrational wavenumbers, cm⁻¹: 53, 125, 161, 196, 341, 362, 381, 453, 517, 583, 615, 646, 652, 751, 841, 873, 886, 888, 972, 1037, 1096, 1103, 1179, 1200, 1254, 1264, 1405, 1418, 1542, 1590, 1605, 3275, 3297, 3302, 3538, 3653
Zero-point energy: 61.5 kcal/mol
Entropy at 298.15 K (vibrations below 60 cm^-1 counted as 60): 376.1 J/(mol K)
Rotational constants (GHz): 3.240, 1.044, 0.937

**NS(=O)(=O)c1ccsc1, C4H5NO2S2**

Vibrational wavenumbers, cm⁻¹: 39, 116, 161, 185, 307, 340, 376, 444, 465, 511, 571, 627, 638, 656, 708, 820, 829, 873, 889, 904, 933, 1095, 1096, 1126, 1195, 1237, 1402, 1414, 1455, 1551, 1591, 3236, 3259, 3264, 3537, 3652
Zero-point energy: 59.3 kcal/mol
Entropy at 298.15 K (vibrations below 60 cm^-1 counted as 60): 386.4 J/(mol K)
Rotational constants (GHz): 2.929, 0.796, 0.716

**NS(=O)(=O)c1cn[nH]c1[C@@H](NO)c1csnc1CCO, C9H13N5O4S2**

Vibrational wavenumbers, cm⁻¹: 47, 53, 63, 72, 98, 115, 138, 146, 156, 168, 196, 207, 215, 250, 255, 273, 306, 316, 342, 353, 372, 408, 433, 464, 476, 512, 537, 562, 597, 610, 634, 650, 665, 705, 722, 737, 790, 803, 825, 849, 853, 894, 896, 900, 906, 944, 958, 965, 1040, 1067, 1086, 1095, 1120, 1134, 1139, 1157, 1172, 1204, 1208, 1214, 1255, 1289, 1305, 1353, 1366, 1374, 1386, 1391, 1400, 1414, 1435, 1459, 1469, 1484, 1506, 1515, 1532, 1551, 1558, 1609, 3046, 3053, 3056, 3107, 3124, 3220, 3274, 3483, 3488, 3543, 3607, 3644, 3844
Zero-point energy: 156.1 kcal/mol
Entropy at 298.15 K (vibrations below 60 cm^-1 counted as 60): 586.0 J/(mol K)
Rotational constants (GHz): 0.462, 0.211, 0.190

**NS(=O)(=O)c1cnc(C(O)(F)F)nn1, C4H4F2N4O3S**

Vibrational wavenumbers, cm⁻¹: 22, 45, 54, 121, 158, 198, 237, 252, 263, 364, 368, 388, 415, 421, 433, 448, 476, 511, 551, 601, 622, 629, 652, 743, 833, 841, 924, 988, 1044, 1072, 1087, 1116, 1150, 1171, 1218, 1254, 1306, 1353, 1405, 1436, 1493, 1566, 1583, 1588, 3212, 3561, 3688, 3711
Zero-point energy: 68.0 kcal/mol
Entropy at 298.15 K (vibrations below 60 cm^-1 counted as 60): 469.1 J/(mol K)
Rotational constants (GHz): 1.846, 0.297, 0.283